**Electron affinities of radicals (calculated, gas phase, 298.15 K, machine-learned potential, ±0.5 kcal/mol)**

| radical | anion | electron affinity (kcal/mol) |
| --- | --- | --- |
| [O]Cc1ccccc1C(F)F | [O-]Cc1ccccc1C(F)F | 57.8 |